Binding of pairs of molecules, calculated (gas phase, best geometry found, against the relaxed molecules far apart, ±0.1 kcal/mol)

pair: energy gained on contact (kcal/mol), closest contact
methylamine (CN) with formaldehyde (C=O): 4.2, H···O 2.63 Å